Computed geometry (isolated molecules, Å, at the energy minimum)

CC(=O)NC[P@H]c1ccc(N)cc1, C9H13N2OP:

Rotational constants (GHz): 1.155, 0.425, 0.344

26
CC(=O)NC[P@H]c1ccc(N)cc1
C -0.7775 -1.6293 1.1259
H 2.8949 -0.1201 0.4939
H -0.1830 -0.2509 -2.7588
C -1.2960 -0.0080 -0.6081
O 2.6002 0.5635 -2.6849
C 0.3673 1.9294 -1.7886
C 2.4288 0.6594 -1.4820
H -2.8848 1.3502 -0.1089
C 3.3620 0.0279 -0.4781
N 1.4086 1.3874 -0.9483
C -1.7520 -1.0816 1.9642
P -1.0175 0.7580 -2.2344
H 0.2087 -1.5358 -0.7661
H -0.1919 -2.4731 1.4683
H -2.8396 -1.3817 3.6506
C -0.5533 -1.0956 -0.1355
H 0.8197 2.2611 -2.7214
C -2.2776 0.5221 0.2352
H -1.6759 -2.5387 3.3756
H -3.2610 0.4374 2.1391
H 4.2290 0.6746 -0.3526
C -2.4982 0.0057 1.5037
N -1.9351 -1.5741 3.2545
H 1.1931 1.2427 0.0220
H 3.7047 -0.9243 -0.8714
H -0.0736 2.7938 -1.2940

CC(=O)NC[P@H]c1ccccc1, C9H12NOP:

Rotational constants (GHz): 1.289, 0.563, 0.452

24
CC(=O)NC[P@H]c1ccccc1
C 2.6568 1.6780 -0.4395
H -1.5383 -3.6868 0.7820
H 3.7340 1.2571 1.3700
C 1.6142 1.0400 1.6334
H 1.6901 0.7650 2.6763
H -2.4267 -0.4305 -2.1207
H 3.5456 1.9022 -1.0123
H -0.0151 -1.3298 -0.6804
C -1.8715 -1.7221 0.0505
N -0.9961 -1.2440 -0.8782
H -1.7373 -2.4655 2.0337
C 0.3643 1.1098 1.0264
O -3.0565 -1.4383 0.0315
H 1.3287 2.0667 -2.0773
C -1.2830 -2.6676 1.0680
C 1.4057 1.7647 -1.0401
P -1.3620 1.5312 -1.1825
C 2.7629 1.3168 0.8998
C 0.2437 1.4714 -0.3190
H -0.2004 -2.5863 1.1448
H -2.1678 1.2888 -0.0511
H -0.7645 -0.2785 -2.6982
C -1.4017 -0.2255 -1.8169
H -0.5253 0.8831 1.5999

CC(=O)N[P@H]C[C@H]1CO1, C5H10NO2P:

Rotational constants (GHz): 1.761, 1.152, 0.856

19
CC(=O)N[P@H]C[C@H]1CO1
O 0.1758 -0.0552 -1.6592
C -0.0412 1.7655 0.0216
H -1.0377 1.6492 -1.9435
C 1.0238 0.9660 -2.1949
C 0.0231 -1.1293 1.3616
H -0.7808 -3.1230 1.1435
H -0.0728 2.8576 0.0660
C -0.1543 1.3193 -1.4055
N -1.1815 -0.5371 1.0457
H 0.3622 -2.6122 -0.1044
H 0.8970 1.4217 0.4528
H -0.9219 1.4642 2.2795
H 0.9589 -3.0325 1.5122
O 0.9204 -0.5116 1.8969
H 1.9996 1.0314 -1.7305
C 0.1428 -2.5760 0.9629
H -1.8396 -1.1124 0.5480
P -1.4716 1.1553 1.0199
H 0.9976 1.0590 -3.2726

CC(=O)N[P@H]CCO, C4H10NO2P:

Rotational constants (GHz): 2.330, 1.286, 0.968

18
CC(=O)N[P@H]CCO
H -0.6725 0.2378 -1.9935
H -0.3517 -3.0644 0.1989
C 1.4048 2.1620 1.1430
O 0.6291 -2.0545 -1.2446
H 2.2086 2.7000 0.6486
C -0.2016 -2.0296 -0.1100
O 1.4462 0.5472 -0.6041
N -0.6013 1.1851 0.1524
C 0.7670 1.2276 0.1460
H 1.8436 1.5626 1.9391
H -2.1968 -1.4703 0.4981
P -1.6284 0.3393 -0.9652
H -2.0664 -1.9681 -1.1807
H -1.0529 1.8531 0.7533
H 0.7022 2.8677 1.5791
H 0.2840 -1.5076 0.7201
C -1.5631 -1.4027 -0.3900
H 1.0491 -1.1853 -1.2905